## Calculated isomers of C10H23N3O2S2Si (gas phase, 298.15 K, machine-learned potential, ±0.012 eV)

isomer: relative enthalpy (eV)
C=C[C@@H]1CC[C@H](S(N)(=O)=O)S[C@@H]1[Si](C)(C)CNN: 0.000
C=C[C@@H]1CC[C@@H](S(N)(=O)=O)S[C@H]1[Si](C)(C)CNN: 0.043
C=C[C@@H]1CC[C@@H](S(N)(=O)=O)S[C@@H]1[Si](C)(C)CNN: 0.072